Computed positions (Å), relaxed molecules. Atoms in the order of the SMILES, hydrogens last

CSCC(=O)O[C@@H](C)CSC:

Bonds of each atom but hydrogen, with their lengths:
C1: S2 1.799, H12 1.088, H13 1.087, H14 1.089
S2: C1 1.799, C3 1.807
C3: S2 1.807, C4 1.504, H15 1.087, H16 1.088
C4: C3 1.504, O5 1.207, O6 1.342
O5: C4 1.207
O6: C4 1.342, C7 1.440
C7: O6 1.440, C8 1.514, C9 1.519, H17 1.087
C8: C7 1.514, H18 1.090, H19 1.089, H20 1.088
C9: C7 1.519, S10 1.800, H21 1.091, H22 1.093
S10: C9 1.800, C11 1.801
C11: S10 1.801, H23 1.089, H24 1.089, H25 1.087

Positions:
C1 1.952 -1.077 2.492
S2 2.927 -0.632 1.047
C3 2.308 1.043 0.773
C4 0.845 1.036 0.423
O5 -0.039 1.239 1.219
O6 0.660 0.773 -0.880
C7 -0.696 0.613 -1.337
C8 -0.810 1.366 -2.645
C9 -0.977 -0.869 -1.520
S10 -0.858 -1.878 -0.034
C11 -2.257 -1.227 0.894
H12 0.894 -1.122 2.243
H13 2.291 -2.064 2.797
H14 2.121 -0.371 3.304
H15 2.891 1.444 -0.052
H16 2.451 1.646 1.667
H17 -1.358 1.040 -0.588
H18 -0.102 0.970 -3.373
H19 -1.816 1.264 -3.049
H20 -0.601 2.423 -2.496
H21 -0.251 -1.286 -2.220
H22 -1.972 -0.990 -1.955
H23 -3.170 -1.281 0.303
H24 -2.066 -0.204 1.215
H25 -2.371 -1.857 1.773

COc1ccc(C(C)=[N+]=[N-])cc1:

Bonds of each atom but hydrogen, with their lengths:
C1: O2 1.413, H13 1.093, H14 1.091, H15 1.084
O2: C1 1.413, C3 1.361
C3: O2 1.361, C4 1.398, C12 1.388
C4: C3 1.398, C5 1.380, H16 1.080
C5: C4 1.380, C6 1.406, H17 1.082
C6: C5 1.406, C7 1.458, C11 1.394
C7: C6 1.458, C8 1.498, N9 1.299
C8: C7 1.498, H18 1.091, H19 1.090, H20 1.087
N9: C7 1.299, N10 1.143
N10: N9 1.143
C11: C6 1.394, C12 1.395, H21 1.081
C12: C3 1.388, C11 1.395, H22 1.080

Positions:
C1 -0.068 -3.732 1.261
O2 0.132 -3.173 -0.021
C3 0.093 -1.815 -0.108
C4 0.288 -1.279 -1.384
C5 0.264 0.087 -1.580
C6 0.046 0.969 -0.507
C7 0.018 2.416 -0.683
C8 -0.201 3.394 0.431
N9 0.193 2.890 -1.880
N10 0.349 3.281 -2.943
C11 -0.146 0.419 0.759
C12 -0.123 -0.961 0.965
H13 0.709 -3.409 1.958
H14 -1.046 -3.462 1.661
H15 -0.014 -4.807 1.132
H16 0.456 -1.956 -2.209
H17 0.418 0.475 -2.578
H18 -1.176 3.245 0.897
H19 0.562 3.283 1.202
H20 -0.158 4.413 0.056
H21 -0.318 1.065 1.609
H22 -0.279 -1.342 1.963

CO/C=C/C=N\CN:

Bonds of each atom but hydrogen, with their lengths:
C1: O2 1.419, H9 1.084, H10 1.092, H11 1.090
O2: C1 1.419, C3 1.340
C3: O2 1.340, C4 1.344, H12 1.082
C4: C3 1.344, C5 1.460, H13 1.078
C5: C4 1.460, N6 1.278, H14 1.090
N6: C5 1.278, C7 1.460
C7: N6 1.460, N8 1.451, H15 1.088, H16 1.091
N8: C7 1.451, H17 1.014, H18 1.013

Positions:
C1 -0.156 0.510 2.949
O2 -1.383 0.930 2.373
C3 -1.464 0.856 1.038
C4 -0.522 0.438 0.175
C5 -0.843 0.434 -1.249
N6 -0.118 0.096 -2.246
C7 1.245 -0.367 -2.004
N8 1.359 -1.813 -2.011
H9 -0.264 0.643 4.019
H10 0.034 -0.541 2.721
H11 0.670 1.118 2.580
H12 -2.433 1.191 0.691
H13 0.441 0.100 0.521
H14 -1.858 0.752 -1.485
H15 1.863 0.022 -2.810
H16 1.661 0.004 -1.066
H17 1.017 -2.167 -2.897
H18 0.754 -2.205 -1.300